## Electron affinities of radicals, calculated (gas phase, 298.15 K, machine-learned potential, ±2 kJ/mol)

| radical | anion | electron affinity (kJ/mol) |
| --- | --- | --- |
| CC1NCNC[C]1C#N | CC1NCNC[C-]1C#N | 158.2 |
| CC1NC[N]CC1C#N | CC1NC[N-]CC1C#N | 161.5 |
| CC1[N]CNCC1C#N | CC1[N-]CNCC1C#N | 166.3 |
| NCC(O)C[O] | NCC(O)C[O-] | 238.0 |
| NCC([O])CO | NCC([O-])CO | 255.3 |
| N#Cc1cc([S])nc(Cc2ccccc2)n1 | N#Cc1cc([S-])nc(Cc2ccccc2)n1 | 355.0 |